Electron affinities of radicals (computed, gas phase, 298.15 K, from a machine-learned potential, ±2 kJ/mol)

| radical | anion | electron affinity (kJ/mol) |
| --- | --- | --- |
| CCc1cccc([N]C(C)=O)n1 | CCc1cccc([N-]C(C)=O)n1 | 278.7 |
| [CH2]C(=O)Nc1cccc(CC)n1 | [CH2-]C(=O)Nc1cccc(CC)n1 | 193.9 |
| [CH2]S(=O)(=O)OCC | [CH2-]S(=O)(=O)OCC | 230.5 |
| [CH2]S(=O)CCOS(C)(=O)=O | [CH2-]S(=O)CCOS(C)(=O)=O | 230.3 |
| [CH2]S(=O)(=O)OCCS(C)=O | [CH2-]S(=O)(=O)OCCS(C)=O | 262.9 |
| COC(=O)[CH]N(C)C(=O)CC1CC1 | COC(=O)[CH-]N(C)C(=O)CC1CC1 | 185.9 |
| COC(=O)CN(C)C(=O)[CH]C1CC1 | COC(=O)CN(C)C(=O)[CH-]C1CC1 | 146.3 |